# Conformers (computed, isolated molecules, atoms numbered as in the SMILES, hydrogens last, from a machine-learned potential, ±0.4 kJ/mol)

## COC#CCCOC

| conformer | shape | relative energy (kJ/mol) |
| --- | --- | --- |
| 1 | C4-C5-C6-O7 -179°; C5-C6-O7-C8 -180° | 0.0 |
| 2 | C4-C5-C6-O7 -67°; C5-C6-O7-C8 177° | 2.5 |
| 3 | C4-C5-C6-O7 178°; C5-C6-O7-C8 79° | 4.1 |
| 4 | C4-C5-C6-O7 68°; C5-C6-O7-C8 -176° | 4.2 |
| 5 | C4-C5-C6-O7 178°; C5-C6-O7-C8 80° | 4.7 |

## COC(=O)C#CCBr

| conformer | shape | relative energy (kJ/mol) |
| --- | --- | --- |
| 1 | C1-O2-C3-O4 0° | 0.0 |
| 2 | C1-O2-C3-O4 180° | 18.1 |

## COC(=O)C#CCC1CC1

| conformer | shape | relative energy (kJ/mol) |
| --- | --- | --- |
| 1 | C1-O2-C3-O4 0°; C6-C7-C8-C9 -36° | 0.0 |
| 2 | C1-O2-C3-O4 0°; C6-C7-C8-C9 36° | 1.2 |
| 3 | C1-O2-C3-O4 0°; C6-C7-C8-C9 -154° | 1.5 |
| 4 | C1-O2-C3-O4 0°; C6-C7-C8-C9 -154° | 1.7 |
| 5 | C1-O2-C3-O4 0°; C6-C7-C8-C9 153° | 1.8 |

## COC(=O)C#CCC1CCC1

| conformer | shape | relative energy (kJ/mol) |
| --- | --- | --- |
| 1 | C1-O2-C3-O4 0°; C6-C7-C8-C9 -53° | 0.0 |
| 2 | C1-O2-C3-O4 -1°; C6-C7-C8-C9 54° | 1.1 |
| 3 | C1-O2-C3-O4 0°; C6-C7-C8-C9 68° | 1.4 |
| 4 | C1-O2-C3-O4 -1°; C6-C7-C8-C9 -68° | 1.7 |
| 5 | C1-O2-C3-O4 1°; C6-C7-C8-C9 -173° | 1.8 |

## COC(=O)C#CCNC(C)=O

| conformer | shape | relative energy (kJ/mol) |
| --- | --- | --- |
| 1 | C1-O2-C3-O4 -1°; C6-C7-N8-C9 -180°; C7-N8-C9-C10 179° | 0.0 |
| 2 | C1-O2-C3-O4 1°; C6-C7-N8-C9 -169°; C7-N8-C9-C10 178° | 0.1 |
| 3 | C1-O2-C3-O4 -1°; C6-C7-N8-C9 118°; C7-N8-C9-C10 -174° | 0.5 |
| 4 | C1-O2-C3-O4 0°; C6-C7-N8-C9 174°; C7-N8-C9-C10 177° | 0.9 |
| 5 | C1-O2-C3-O4 0°; C6-C7-N8-C9 -115°; C7-N8-C9-C10 174° | 1.3 |

## COC(=O)C#CCc1ccc(C(F)(F)F)cc1

| conformer | shape | relative energy (kJ/mol) |
| --- | --- | --- |
| 1 | C1-O2-C3-O4 0°; C6-C7-C8-C9 174°; C10-C11-C12-F13 -140° | 0.0 |
| 2 | C1-O2-C3-O4 0°; C6-C7-C8-C9 -89°; C10-C11-C12-F13 31° | 3.0 |
| 3 | C1-O2-C3-O4 0°; C6-C7-C8-C9 91°; C10-C11-C12-F13 151° | 3.1 |
| 4 | C1-O2-C3-O4 0°; C6-C7-C8-C9 89°; C10-C11-C12-F13 151° | 3.1 |